Computed tautomers (gas phase, 298.15 K, ±1.5 kJ/mol):

tautomer A: tautomer B, ΔH (A to B) (kJ/mol), ΔG (A to B) (kJ/mol), B at equilibrium (%)
C#CC(=N)CCl: C#CC(N)=CCl, -6.6, -6.3, 93
CC(=O)NN1CCCC1: C=C(O)NN1CCCC1, 90.9, 95.4, <1
CC(=O)NN1CCCC1: CC(O)=NN1CCCC1, 17.3, 21.1, <1
C#CCC=CC(C)=O: C#CC=CCC(=C)O, 43.8, 46.1, <1
C#CCC=CC(C)=O: C#CCC=CC(=C)O, 41.4, 44.3, <1
C#CCC=CC(C)=O: C#CC=CCC(C)=O, -5.4, -4.9, 88
C#CCC=CC(C)=O: C#CC=CC=C(C)O, 15.9, 17.6, <1